## Proton affinities (calculated, gas phase, 298.15 K, ±2 kJ/mol)

### FC1COCC2NCNCC12

| ion formed | atom | proton affinity (kJ/mol) |
| --- | --- | --- |
| FC1COCC2[NH2+]CNCC12 | N | 964.3 |
| FC1COCC2NC[NH2+]CC12 | N | 963.8 |
| FC1C[OH+]CC2NCNCC12 | O | 803.0 |

### OCCC=C(c1ccc(C(F)(F)F)cc1)C1CC1

| ion formed | atom | proton affinity (kJ/mol) |
| --- | --- | --- |
| [OH2+]CCC=C(c1ccc(C(F)(F)F)cc1)C1CC1 | O | 818.4 |

### CN(CC(N)=O)C(=O)CC#N

| ion formed | atom | proton affinity (kJ/mol) |
| --- | --- | --- |
| CN(CC(N)=O)C(=[OH+])CC#N | O | 892.1 |
| CN(CC(N)=[OH+])C(=O)CC#N | O | 891.6 |
| CN(CC(N)=O)C(=O)CC#[NH+] | N | 819.0 |

### CC(=O)CC(S)N=O

| ion formed | atom | proton affinity (kJ/mol) |
| --- | --- | --- |
| CC(=[OH+])CC(S)N=O | O | 834.4 |

### COC(=O)C1COC(C(C)C)C1

| ion formed | atom | proton affinity (kJ/mol) |
| --- | --- | --- |
| COC(=[OH+])C1COC(C(C)C)C1 | O | 881.7 |
| COC(=O)C1C[OH+]C(C(C)C)C1 | O | 875.6 |

### CCc1cc(OC)nc(S(C)(=O)=O)n1

| ion formed | atom | proton affinity (kJ/mol) |
| --- | --- | --- |
| CCc1cc(OC)nc(S(C)(=O)=O)[nH+]1 | N | 926.6 |
| CCc1cc(OC)[nH+]c(S(C)(=O)=O)n1 | N | 900.3 |
| CCc1cc(OC)nc(S(C)(=O)=[OH+])n1 | O | 859.2 |
| CCc1cc([OH+]C)nc(S(C)(=O)=O)n1 | O | 728.4 |

### C1CCC23NCCC2SCCC3C1

| ion formed | atom | proton affinity (kJ/mol) |
| --- | --- | --- |
| C1CCC23[NH2+]CCC2SCCC3C1 | N | 984.9 |
| C1CCC23NCCC2[SH+]CCC3C1 | S | 877.5 |